Enthalpies of homolysis of CC(C)C1CC(C(N)=O)CCC1=O (computed, gas phase, 298.15 K, machine-learned potential, ±0.6 kcal/mol)

bond: radicals formed, enthalpy of homolysis (kcal/mol)
C-C: C[CH]C + NC(=O)C1C[CH]C(=O)CC1, 80.2
C-C: CC(C)C1C[CH]CCC1=O + N[C]=O, 85.8
C-H: CC(C)[C]1CC(C(N)=O)CCC1=O + [H], 86.9
C-C: [CH3] + C[CH]C1CC(C(N)=O)CCC1=O, 87.7
C-H: CC(C)C1CC(C(N)=O)C[CH]C1=O + [H], 90.8
C-H: CC(C)C1C[C](C(N)=O)CCC1=O + [H], 92.9
C-H: C[C](C)C1CC(C(N)=O)CCC1=O + [H], 96.2
C-H: CC(C)C1[CH]C(C(N)=O)CCC1=O + [H], 97.2
C-N: CC(C)C1CC([C]=O)CCC1=O + [NH2], 98.3
C-H: CC(C)C1CC(C(N)=O)[CH]CC1=O + [H], 98.9
C-H: [CH2]C(C)C1CC(C(N)=O)CCC1=O + [H], 101.3
N-H: CC(C)C1CC(C([NH])=O)CCC1=O + [H], 111.9